Reaction enthalpies from bond strengths, computed (gas phase, 298.15 K, bond dissociation enthalpies in kJ/mol, from a machine-learned potential, ±3 kJ/mol)

CC(C)(C)c1cnc(S)cn1 + S -> Sc1cnc(S)cn1 + CC(C)C
Broken: C-C in CC(C)(C)c1cnc(S)cn1 409, S-H in S 380
Formed: C-S in Sc1cnc(S)cn1 356, C-H in CC(C)C 405
ΔH = 789 - 761 = 28 kJ/mol

CC(C)c1cnc(-c2ccccc2)cn1 + S -> Sc1cnc(-c2ccccc2)cn1 + CCC
Broken: C-C in CC(C)c1cnc(-c2ccccc2)cn1 414, S-H in S 380
Formed: C-S in Sc1cnc(-c2ccccc2)cn1 356, C-H in CCC 412
ΔH = 794 - 768 = 26 kJ/mol

CC(C)c1cnc(C(C)(C)C)cn1 + OO -> CO + CC(O)c1cnc(C(C)(C)C)cn1
Broken: C-C in CC(C)c1cnc(C(C)(C)C)cn1 321, O-O in OO 210
Formed: C-O in CO 384, C-O in CC(O)c1cnc(C(C)(C)C)cn1 352
ΔH = 531 - 736 = -205 kJ/mol

CC(C)c1cnc(C(F)(F)F)cn1 + BrBr -> CC(C)Br + FC(F)(F)c1cnc(Br)cn1
Broken: C-C in CC(C)c1cnc(C(F)(F)F)cn1 417, Br-Br in BrBr 192
Formed: C-Br in CC(C)Br 298, C-Br in FC(F)(F)c1cnc(Br)cn1 322
ΔH = 609 - 620 = -11 kJ/mol